Isomers, computed (isolated molecules, 298.15 K):

C14H16O2 (±1.1 kJ/mol)

| isomer | ΔH relative to the lowest isomer listed (kJ/mol) |
| --- | --- |
| COC(=O)[C@@H]1C=CCC[C@H]1c1ccccc1 | 0 |
| COC(=O)[C@@H]1C=CCC[C@@H]1c1ccccc1 | 4 |

C14H13N5O3 (±4 kJ/mol)

| isomer | ΔH relative to the lowest isomer listed (kJ/mol) |
| --- | --- |
| O=C(Nc1cccc([C@@H](O)c2ccn[nH]2)c1)Nc1cnco1 | 0 |
| O=C(COc1[nH]ccc1Oc1nc[nH]n1)Nc1ccccc1 | 52 |
| Cc1cc(C(=O)Oc2cc[nH]n2)c([C@@H](C)c2cnoc2)nn1 | 232 |
| C(#C[C@@H]1N[C@@H]2CCC[C@@H]2O1)O/N=C/c1ccc2nonc2n1 | 652 |

C8H10N2O (±0.9 kJ/mol)

| isomer | ΔH relative to the lowest isomer listed (kJ/mol) |
| --- | --- |
| C=C(/C=C/NC(C)=O)CC#N | 0 |
| C=C(/C=C\NC(C)=O)CC#N | 8 |

C17H29FN2O3S (±1.4 kJ/mol)

| isomer | ΔH relative to the lowest isomer listed (kJ/mol) |
| --- | --- |
| CC(C)(C)[C@@H](N)/C=C/[C@@H]1[C@H](C(=O)O)CN[C@]2(CO)CC[C@H](F)S[C@@H]12 | 0 |
| CC(C)(C)[C@@H](N)/C=C/[C@@H]1[C@H]2S[C@H](F)CC[C@]2(CO)NC[C@H]1C(=O)O | 11 |
| CC(C)(C)[C@@H](N)/C=C/[C@H]1[C@@H](C(=O)O)CN[C@@]2(CO)CC[C@@H](F)S[C@@H]12 | 31 |
| CC(C)(C)[C@@H](N)/C=C/[C@H]1[C@H](C(=O)O)CN[C@]2(CO)CC[C@@H](F)S[C@@H]12 | 37 |

C16H25N3OS (±1.3 kJ/mol)

| isomer | ΔH relative to the lowest isomer listed (kJ/mol) |
| --- | --- |
| NN[C@@H](CC[C@@H]1OCS[C@@H]2CCCC[C@@H]12)c1ccccn1 | 0 |
| NN[C@@H](CC[C@@H]1OCS[C@@H]2CCCC[C@H]12)c1ccccn1 | 0 |
| NN[C@@H](CC[C@H]1OCS[C@@H]2CCCC[C@@H]12)c1ccccn1 | 6 |
| NN[C@@H](CC[C@@H]1OCS[C@H]2CCCC[C@H]12)c1ccccn1 | 34 |

C5H9Br (±0.7 kJ/mol)

| isomer | ΔH relative to the lowest isomer listed (kJ/mol) |
| --- | --- |
| CC/C=C/CBr | 0 |
| CC/C=C\CBr | 6 |